Computed proton affinities (gas phase, 298.15 K, machine-learned potential, ±0.4 kcal/mol)

**Sc1ccc(Br)s1**

ion formed	atom	proton affinity (kcal/mol)
[SH2+]c1ccc(Br)s1	S	183.1

**O=C(CP(=O)(O)O)OCCl**

ion formed	atom	proton affinity (kcal/mol)
O=C(CP(O)(O)=[OH+])OCCl	O	206.2

**CC(C)(CN)CO**

ion formed	atom	proton affinity (kcal/mol)
CC(C)(C[NH3+])CO	N	228.6